**Bond dissociation enthalpies (computed, isolated molecules, 298.15 K, ±0.6 kcal/mol)**

Nc1cccc(C(=O)OCCl)c1

bond	radicals formed	bond dissociation enthalpy (kcal/mol)
C-H	Nc1[c]c(C(=O)OCCl)ccc1 + [H]	115.4
C-H	Nc1cc[c]c(C(=O)OCCl)c1 + [H]	114.8
C-H	Nc1[c]ccc(C(=O)OCCl)c1 + [H]	113.3
C-H	Nc1c[c]cc(C(=O)OCCl)c1 + [H]	112.9
C-C	Nc1c[c]ccc1 + O=[C]OCCl	108.8
C-N	[NH2] + O=C(OCCl)c1c[c]ccc1	104.9
C-H	Nc1cccc(C(=O)O[CH]Cl)c1 + [H]	98.2
C-O	Nc1cccc([C]=O)c1 + [O]CCl	96.7
N-H	[NH]c1cccc(C(=O)OCCl)c1 + [H]	92.3
C-O	Nc1cccc(C([O])=O)c1 + [CH2]Cl	85.9
C-Cl	[CH2]OC(=O)c1cccc(N)c1 + [Cl]	82.2

Nc1cccc(C(=O)OCF)c1

bond	radicals formed	bond dissociation enthalpy (kcal/mol)
C-H	Nc1cc[c]c(C(=O)OCF)c1 + [H]	114.8
C-F	[CH2]OC(=O)c1cccc(N)c1 + [F]	114.6
C-H	Nc1[c]c(C(=O)OCF)ccc1 + [H]	114.5
C-H	Nc1[c]ccc(C(=O)OCF)c1 + [H]	113.3
C-H	Nc1c[c]cc(C(=O)OCF)c1 + [H]	112.9
C-C	Nc1c[c]ccc1 + O=[C]OCF	108.0
C-N	[NH2] + O=C(OCF)c1c[c]ccc1	104.9
C-H	Nc1cccc(C(=O)O[CH]F)c1 + [H]	101.2
C-O	Nc1cccc([C]=O)c1 + [O]CF	94.8
C-O	Nc1cccc(C([O])=O)c1 + [CH2]F	93.5
N-H	[NH]c1cccc(C(=O)OCF)c1 + [H]	92.3

Nc1cccc(C(=O)OCO)c1

bond	radicals formed	bond dissociation enthalpy (kcal/mol)
C-H	Nc1cc[c]c(C(=O)OCO)c1 + [H]	114.9
C-H	Nc1[c]c(C(=O)OCO)ccc1 + [H]	114.5
C-H	Nc1[c]ccc(C(=O)OCO)c1 + [H]	113.3
C-H	Nc1c[c]cc(C(=O)OCO)c1 + [H]	112.9
C-C	Nc1c[c]ccc1 + O=[C]OCO	108.8
O-H	Nc1cccc(C(=O)OC[O])c1 + [H]	107.6
C-N	[NH2] + O=C(OCO)c1c[c]ccc1	104.7
C-O	[CH2]OC(=O)c1cccc(N)c1 + [OH]	100.4
C-O	Nc1cccc([C]=O)c1 + [O]CO	99.4
C-H	Nc1cccc(C(=O)O[CH]O)c1 + [H]	97.8
C-O	Nc1cccc(C([O])=O)c1 + [CH2]O	92.8
N-H	[NH]c1cccc(C(=O)OCO)c1 + [H]	92.1

Nc1cccc(C(=O)OC[N+](=O)[O-])c1

bond	radicals formed	bond dissociation enthalpy (kcal/mol)
C-H	Nc1cc[c]c(C(=O)OC[N+](=O)[O-])c1 + [H]	114.8
C-H	Nc1[c]c(C(=O)OC[N+](=O)[O-])ccc1 + [H]	114.5
C-H	Nc1[c]ccc(C(=O)OC[N+](=O)[O-])c1 + [H]	113.4
C-H	Nc1c[c]cc(C(=O)OC[N+](=O)[O-])c1 + [H]	113.0
C-C	Nc1c[c]ccc1 + O=[C]OC[N+](=O)[O-]	111.5
C-N	[NH2] + O=C(OC[N+](=O)[O-])c1c[c]ccc1	105.2
C-H	Nc1cccc(C(=O)O[CH][N+](=O)[O-])c1 + [H]	99.7
C-O	Nc1cccc([C]=O)c1 + [O]C[N+](=O)[O-]	99.3
N-H	[NH]c1cccc(C(=O)OC[N+](=O)[O-])c1 + [H]	92.7
C-O	Nc1cccc(C([O])=O)c1 + [CH2][N+](=O)[O-]	87.3
C-N	[CH2]OC(=O)c1cccc(N)c1 + O=[N+][O-]	58.6

Nc1cccc(C(=O)OCc2ccccc2)c1

bond	radicals formed	bond dissociation enthalpy (kcal/mol)
C-H	Nc1cc[c]c(C(=O)OCc2ccccc2)c1 + [H]	114.6
C-H	Nc1[c]c(C(=O)OCc2ccccc2)ccc1 + [H]	114.4
C-H	Nc1[c]ccc(C(=O)OCc2ccccc2)c1 + [H]	113.2
C-H	Nc1cccc(C(=O)OCc2[c]cccc2)c1 + [H]	112.7
C-H	Nc1c[c]cc(C(=O)OCc2ccccc2)c1 + [H]	112.7
C-H	Nc1cccc(C(=O)OCc2cc[c]cc2)c1 + [H]	112.7
C-H	Nc1cccc(C(=O)OCc2c[c]ccc2)c1 + [H]	112.6
C-C	Nc1c[c]ccc1 + O=[C]OCc1ccccc1	107.4
C-N	[NH2] + O=C(OCc1ccccc1)c1c[c]ccc1	104.5
C-C	[CH2]OC(=O)c1cccc(N)c1 + [c]1ccccc1	101.5
C-O	Nc1cccc([C]=O)c1 + [O]Cc1ccccc1	100.2
N-H	[NH]c1cccc(C(=O)OCc2ccccc2)c1 + [H]	91.7
C-H	Nc1cccc(C(=O)O[CH]c2ccccc2)c1 + [H]	86.0
C-O	Nc1cccc(C([O])=O)c1 + [CH2]c1ccccc1	76.2

O=C(O)COC(=O)c1cccc(C(=O)O)c1

bond	radicals formed	bond dissociation enthalpy (kcal/mol)
C-H	O=C(O)COC(=O)c1[c]c(C(=O)O)ccc1 + [H]	115.0
C-H	O=C(O)COC(=O)c1cc[c]c(C(=O)O)c1 + [H]	114.1
C-H	O=C(O)COC(=O)c1[c]ccc(C(=O)O)c1 + [H]	114.1
C-H	O=C(O)COC(=O)c1c[c]cc(C(=O)O)c1 + [H]	113.5
O-H	[O]C(=O)COC(=O)c1cccc(C(=O)O)c1 + [H]	111.5
O-H	[O]C(=O)c1cccc(C(=O)OCC(=O)O)c1 + [H]	109.9
C-O	O=[C]c1cccc(C(=O)OCC(=O)O)c1 + [OH]	109.8
C-O	O=[C]COC(=O)c1cccc(C(=O)O)c1 + [OH]	109.2
C-C	O=[C]OCC(=O)O + O=C(O)c1c[c]ccc1	109.2
C-C	O=C(O)COC(=O)c1c[c]ccc1 + O=[C]O	106.7
C-O	[O]CC(=O)O + O=[C]c1cccc(C(=O)O)c1	101.6
C-H	O=C(O)[CH]OC(=O)c1cccc(C(=O)O)c1 + [H]	92.5
C-C	O=[C]O + [CH2]OC(=O)c1cccc(C(=O)O)c1	89.4
C-O	[CH2]C(=O)O + [O]C(=O)c1cccc(C(=O)O)c1	83.2

O=C(O)COC(=O)c1cccc(C(F)(F)F)c1

bond	radicals formed	bond dissociation enthalpy (kcal/mol)
C-F	O=C(O)COC(=O)c1cccc([C](F)F)c1 + [F]	119.1
C-H	O=C(O)COC(=O)c1[c]c(C(F)(F)F)ccc1 + [H]	115.1
C-H	O=C(O)COC(=O)c1[c]ccc(C(F)(F)F)c1 + [H]	114.2
C-H	O=C(O)COC(=O)c1cc[c]c(C(F)(F)F)c1 + [H]	114.1
C-H	O=C(O)COC(=O)c1c[c]cc(C(F)(F)F)c1 + [H]	113.6
O-H	[O]C(=O)COC(=O)c1cccc(C(F)(F)F)c1 + [H]	111.5
C-C	O=C(O)COC(=O)c1c[c]ccc1 + F[C](F)F	110.0
C-O	O=[C]COC(=O)c1cccc(C(F)(F)F)c1 + [OH]	109.2
C-C	O=[C]OCC(=O)O + FC(F)(F)c1c[c]ccc1	109.0
C-O	[O]CC(=O)O + O=[C]c1cccc(C(F)(F)F)c1	101.6
C-H	O=C(O)[CH]OC(=O)c1cccc(C(F)(F)F)c1 + [H]	92.5
C-C	O=[C]O + [CH2]OC(=O)c1cccc(C(F)(F)F)c1	89.3
C-O	[CH2]C(=O)O + [O]C(=O)c1cccc(C(F)(F)F)c1	83.4

O=C(O)COC(=O)c1cccc(C2CC2)c1

bond	radicals formed	bond dissociation enthalpy (kcal/mol)
C-H	O=C(O)COC(=O)c1[c]ccc(C2CC2)c1 + [H]	114.3
C-C	O=C(O)COC(=O)c1c[c]ccc1 + [CH]1CC1	113.2
C-H	O=C(O)COC(=O)c1[c]c(C2CC2)ccc1 + [H]	113.1
C-H	O=C(O)COC(=O)c1c[c]cc(C2CC2)c1 + [H]	112.9
C-H	O=C(O)COC(=O)c1cc[c]c(C2CC2)c1 + [H]	112.3
O-H	[O]C(=O)COC(=O)c1cccc(C2CC2)c1 + [H]	110.9
C-C	O=[C]OCC(=O)O + [c]1cccc(C2CC2)c1	109.4
C-H	O=C(O)COC(=O)c1cccc(C2[CH]C2)c1 + [H]	108.9
C-O	O=[C]COC(=O)c1cccc(C2CC2)c1 + [OH]	108.9
C-O	[O]CC(=O)O + O=[C]c1cccc(C2CC2)c1	101.0
C-H	O=C(O)COC(=O)c1cccc([C]2CC2)c1 + [H]	98.1
C-H	O=C(O)[CH]OC(=O)c1cccc(C2CC2)c1 + [H]	91.8
C-C	O=[C]O + [CH2]OC(=O)c1cccc(C2CC2)c1	89.1
C-O	[CH2]C(=O)O + [O]C(=O)c1cccc(C2CC2)c1	82.3